**Conformers (calculated, gas phase, atoms numbered as in the SMILES, hydrogens last, ±0.004 eV)**

**Cl[C@H]1CCC[C@@H](/C=N\c2ccccc2)CC1**

conformer: shape, relative energy (eV)
- 1: C5-C6-C7-N8 -110°; C7-N8-C9-C10 -96°, 0.000
- 2: C5-C6-C7-N8 -100°; C7-N8-C9-C10 -93°, 0.015
- 3: C5-C6-C7-N8 -134°; C7-N8-C9-C10 -92°, 0.018
- 4: C5-C6-C7-N8 -122°; C7-N8-C9-C10 -93°, 0.026
- 5: C5-C6-C7-N8 -148°; C7-N8-C9-C10 86°, 0.077

**Cl[C@H]1CCC[C@H](CC[C@H]2CCCCCSC2)[C@H]2CCC[C@@H]21**

- 1: C5-C6-C7-C8 58°; C6-C7-C8-C9 168°; C7-C8-C9-C10 59°, 0.000
- 2: C5-C6-C7-C8 58°; C6-C7-C8-C9 174°; C7-C8-C9-C10 71°, 0.037
- 3: C5-C6-C7-C8 -67°; C6-C7-C8-C9 -168°; C7-C8-C9-C10 174°, 0.041
- 4: C5-C6-C7-C8 60°; C6-C7-C8-C9 -176°; C7-C8-C9-C10 177°, 0.070
- 5: C5-C6-C7-C8 -60°; C6-C7-C8-C9 -177°; C7-C8-C9-C10 73°, 0.094

**Cl[C@H]1CCC[C@H](CC[C@H]2CCCCCSC2)[C@@H]2CCC[C@@H]21**

- 1: C5-C6-C7-C8 62°; C6-C7-C8-C9 178°; C7-C8-C9-C10 70°, 0.000
- 2: C5-C6-C7-C8 63°; C6-C7-C8-C9 -177°; C7-C8-C9-C10 -60°, 0.068
- 3: C5-C6-C7-C8 70°; C6-C7-C8-C9 -167°; C7-C8-C9-C10 171°, 0.087
- 4: C5-C6-C7-C8 65°; C6-C7-C8-C9 -92°; C7-C8-C9-C10 164°, 0.138
- 5: C5-C6-C7-C8 100°; C6-C7-C8-C9 -59°; C7-C8-C9-C10 172°, 0.216

**Cl[C@H]1CCC[C@H](CC[C@@H]2CCCCCSC2)[C@H]2CCC[C@H]21**

- 1: C5-C6-C7-C8 75°; C6-C7-C8-C9 66°; C7-C8-C9-C10 -113°, 0.000
- 2: C5-C6-C7-C8 65°; C6-C7-C8-C9 51°; C7-C8-C9-C10 -179°, 0.050
- 3: C5-C6-C7-C8 70°; C6-C7-C8-C9 177°; C7-C8-C9-C10 -171°, 0.060
- 4: C5-C6-C7-C8 71°; C6-C7-C8-C9 167°; C7-C8-C9-C10 -173°, 0.076
- 5: C5-C6-C7-C8 -65°; C6-C7-C8-C9 177°; C7-C8-C9-C10 62°, 0.079

**Cl[C@H]1CCC[C@H](CC[C@@H]2CCCCCSC2)[C@@H]2CCC[C@@H]21**

- 1: C5-C6-C7-C8 177°; C6-C7-C8-C9 -169°; C7-C8-C9-C10 65°, 0.000
- 2: C5-C6-C7-C8 88°; C6-C7-C8-C9 -66°; C7-C8-C9-C10 -64°, 0.015
- 3: C5-C6-C7-C8 64°; C6-C7-C8-C9 51°; C7-C8-C9-C10 -178°, 0.028
- 4: C5-C6-C7-C8 74°; C6-C7-C8-C9 -174°; C7-C8-C9-C10 -71°, 0.042
- 5: C5-C6-C7-C8 176°; C6-C7-C8-C9 177°; C7-C8-C9-C10 -171°, 0.042

**Cl[C@H]1CCC[C@]1(Cl)O[C@H]1CCCCNC1**

- 1: C5-C6-O8-C9 179°; C6-O8-C9-C10 109°, 0.000
- 2: C5-C6-O8-C9 62°; C6-O8-C9-C10 120°, 0.010
- 3: C5-C6-O8-C9 64°; C6-O8-C9-C10 119°, 0.062
- 4: C5-C6-O8-C9 -158°; C6-O8-C9-C10 158°, 0.101
- 5: C5-C6-O8-C9 35°; C6-O8-C9-C10 67°, 0.104